Conformers (calculated, isolated molecules, atoms numbered as in the SMILES, hydrogens last, machine-learned potential, ±0.1 kcal/mol):

**CC(=O)O[C@@H](N)C(=O)NCCF**

| conformer | shape | ΔE (kcal/mol) |
| --- | --- | --- |
| 1 | C1-C2-O4-C5 -171°; C2-O4-C5-N6 -69°; O4-C5-N6-H17 -67°; O4-C5-C7-O8 28°; C5-C7-N9-C10 174°; hydrogen bond N6-H···O3 2.27 Å | 0.00 |
| 2 | C1-C2-O4-C5 -171°; C2-O4-C5-N6 -69°; O4-C5-N6-H17 56°; O4-C5-C7-O8 29°; C5-C7-N9-C10 -176°; hydrogen bond N6-H···O3 2.27 Å | 0.43 |
| 3 | C1-C2-O4-C5 -171°; C2-O4-C5-N6 -69°; O4-C5-N6-H17 54°; O4-C5-C7-O8 29°; C5-C7-N9-C10 179°; hydrogen bond N6-H···O3 2.26 Å | 1.26 |
| 4 | C1-C2-O4-C5 -171°; C2-O4-C5-N6 -69°; O4-C5-N6-H17 55°; O4-C5-C7-O8 29°; C5-C7-N9-C10 179°; hydrogen bond N6-H···O3 2.26 Å | 1.74 |

**CC(=O)O[C@@H](N)C(=O)NCCN**

| conformer | shape | ΔE (kcal/mol) |
| --- | --- | --- |
| 1 | C1-C2-O4-C5 -171°; C2-O4-C5-N6 -69°; O4-C5-N6-H17 -68°; O4-C5-C7-O8 34°; C5-C7-N9-C10 175°; hydrogen bond N6-H···O3 2.26 Å | 0.00 |
| 2 | C1-C2-O4-C5 -169°; C2-O4-C5-N6 -69°; O4-C5-N6-H17 55°; O4-C5-C7-O8 27°; C5-C7-N9-C10 178°; hydrogen bond N6-H···O3 2.25 Å | 0.72 |
| 3 | C1-C2-O4-C5 168°; C2-O4-C5-N6 155°; O4-C5-N6-H17 -67°; O4-C5-C7-O8 21°; C5-C7-N9-C10 -177° | 2.02 |
| 4 | C1-C2-O4-C5 180°; C2-O4-C5-N6 -67°; O4-C5-N6-H17 -50°; O4-C5-C7-O8 -139°; C5-C7-N9-C10 -164° | 2.28 |
| 5 | C1-C2-O4-C5 168°; C2-O4-C5-N6 150°; O4-C5-N6-H17 -68°; O4-C5-C7-O8 27°; C5-C7-N9-C10 -175° | 2.84 |

**CC(=O)O[C@@H](N)C(=O)NCN(C)C**

| conformer | shape | ΔE (kcal/mol) |
| --- | --- | --- |
| 1 | C1-C2-O4-C5 -171°; C2-O4-C5-N6 -68°; O4-C5-N6-H18 -66°; O4-C5-C7-O8 28°; C5-C7-N9-C10 -178°; hydrogen bond N6-H···O3 2.25 Å | 0.00 |
| 2 | C1-C2-O4-C5 168°; C2-O4-C5-N6 152°; O4-C5-N6-H18 -68°; O4-C5-C7-O8 24°; C5-C7-N9-C10 -175° | 1.38 |
| 3 | C1-C2-O4-C5 168°; C2-O4-C5-N6 151°; O4-C5-N6-H18 52°; O4-C5-C7-O8 26°; C5-C7-N9-C10 -173° | 2.16 |
| 4 | C1-C2-O4-C5 178°; C2-O4-C5-N6 76°; O4-C5-N6-H18 -70°; O4-C5-C7-O8 35°; C5-C7-N9-C10 -172° | 3.11 |
| 5 | C1-C2-O4-C5 178°; C2-O4-C5-N6 73°; O4-C5-N6-H18 168°; O4-C5-C7-O8 98°; C5-C7-N9-C10 177° | 3.60 |

**CC(=O)O[C@@H](N)C(=O)NCS**

| conformer | shape | ΔE (kcal/mol) |
| --- | --- | --- |
| 1 | C1-C2-O4-C5 170°; C2-O4-C5-N6 154°; O4-C5-N6-H16 -69°; O4-C5-C7-O8 20°; C5-C7-N9-C10 176° | 0.00 |
| 2 | C1-C2-O4-C5 169°; C2-O4-C5-N6 147°; O4-C5-N6-H16 -70°; O4-C5-C7-O8 31°; C5-C7-N9-C10 -170° | 0.41 |
| 3 | C1-C2-O4-C5 170°; C2-O4-C5-N6 155°; O4-C5-N6-H16 -68°; O4-C5-C7-O8 18°; C5-C7-N9-C10 174° | 1.48 |
| 4 | C1-C2-O4-C5 176°; C2-O4-C5-N6 74°; O4-C5-N6-H16 171°; O4-C5-C7-O8 89°; C5-C7-N9-C10 171° | 2.46 |

**CC(=O)OCNC(=O)[C@@H](N)C#N**

| conformer | shape | ΔE (kcal/mol) |
| --- | --- | --- |
| 1 | C1-C2-O4-C5 180°; C2-O4-C5-N6 69°; O4-C5-N6-C7 91°; C5-N6-C7-O8 5°; N6-C7-C9-N10 19° | 0.00 |
| 2 | C1-C2-O4-C5 178°; C2-O4-C5-N6 70°; O4-C5-N6-C7 94°; C5-N6-C7-O8 5°; N6-C7-C9-N10 -152° | 0.77 |
| 3 | C1-C2-O4-C5 178°; C2-O4-C5-N6 -179°; O4-C5-N6-C7 90°; C5-N6-C7-O8 5°; N6-C7-C9-N10 25° | 2.48 |
| 4 | C1-C2-O4-C5 -179°; C2-O4-C5-N6 179°; O4-C5-N6-C7 -85°; C5-N6-C7-O8 -4°; N6-C7-C9-N10 -152° | 2.90 |
| 5 | C1-C2-O4-C5 177°; C2-O4-C5-N6 -178°; O4-C5-N6-C7 88°; C5-N6-C7-O8 5°; N6-C7-C9-N10 -147° | 3.03 |